## Conformers, calculated (isolated molecules, atoms numbered as in the SMILES, hydrogens last, ±0.1 kcal/mol)

### COC(=O)[C@@H](Nc1ccc(N)cc1)C(=O)O

conformer,shape,ΔE (kcal/mol)
1,C1-O2-C3-O4 -2°; O2-C3-C5-N6 180°; C3-C5-N6-C7 -146°; C5-N6-C7-C8 152°; C9-C10-N11-H24 29°; hydrogen bond N6-H···O4 2.12 Å,0.00
2,C1-O2-C3-O4 -1°; O2-C3-C5-N6 166°; C3-C5-N6-C7 169°; C5-N6-C7-C8 27°; C9-C10-N11-H24 -27°,1.70
3,C1-O2-C3-O4 -1°; O2-C3-C5-N6 -67°; C3-C5-N6-C7 -91°; C5-N6-C7-C8 -158°; C9-C10-N11-H24 -156°; hydrogen bond N6-H···O15 2.18 Å,1.74
4,C1-O2-C3-O4 2°; O2-C3-C5-N6 -46°; C3-C5-N6-C7 -75°; C5-N6-C7-C8 -69°; C9-C10-N11-H24 156°,2.58
5,C1-O2-C3-O4 3°; O2-C3-C5-N6 92°; C3-C5-N6-C7 -150°; C5-N6-C7-C8 62°; C9-C10-N11-H24 156°,2.79

### N#Cc1ncnc([C@@H](N)C(F)F)n1

conformer,shape,ΔE (kcal/mol)
1,N6-C7-C8-N9 163°; C7-C8-N9-H16 171°; C7-C8-C10-F11 -64°,0.00
2,N6-C7-C8-N9 125°; C7-C8-N9-H16 179°; C7-C8-C10-F11 177°,0.28
3,N6-C7-C8-N9 -57°; C7-C8-N9-H16 60°; C7-C8-C10-F11 60°,0.50
4,N6-C7-C8-N9 -33°; C7-C8-N9-H16 -70°; C7-C8-C10-F11 54°,0.62
5,N6-C7-C8-N9 123°; C7-C8-N9-H16 -77°; C7-C8-C10-F11 166°,1.32

### CC(C)(C)c1ccccc1OC(F)(F)F

conformer,shape,ΔE (kcal/mol)
1,C1-C2-C5-C6 120°; C9-C10-O11-C12 -53°; C10-O11-C12-F13 -42°,0.00
2,C1-C2-C5-C6 172°; C9-C10-O11-C12 77°; C10-O11-C12-F13 170°,2.14
3,C1-C2-C5-C6 -180°; C9-C10-O11-C12 -1°; C10-O11-C12-F13 62°,3.79

### CC(=O)OCO/C=C\CCO

conformer,shape,ΔE (kcal/mol)
1,C1-C2-O4-C5 -173°; C2-O4-C5-O6 73°; O4-C5-O6-C7 64°; C5-O6-C7-C8 -153°; C7-C8-C9-C10 96°,0.00
2,C1-C2-O4-C5 -177°; C2-O4-C5-O6 95°; O4-C5-O6-C7 -85°; C5-O6-C7-C8 166°; C7-C8-C9-C10 107°,2.00
3,C1-C2-O4-C5 -177°; C2-O4-C5-O6 99°; O4-C5-O6-C7 -81°; C5-O6-C7-C8 164°; C7-C8-C9-C10 -125°,3.02
4,C1-C2-O4-C5 176°; C2-O4-C5-O6 -100°; O4-C5-O6-C7 79°; C5-O6-C7-C8 -164°; C7-C8-C9-C10 -122°,3.05
5,C1-C2-O4-C5 -176°; C2-O4-C5-O6 100°; O4-C5-O6-C7 -79°; C5-O6-C7-C8 162°; C7-C8-C9-C10 -124°,3.20